Bond dissociation enthalpies of [SiH3]N1C=CNC=C1 (calculated, gas phase, 298.15 K, machine-learned potential, ±0.4 kcal/mol)

bond: radicals formed | bond dissociation enthalpy (kcal/mol)
C-H: [SiH3]N1C=[C]NC=C1 + hydrogen atom ([H]) | 100.9
C-H: [SiH3]N1[C]=CNC=C1 + hydrogen atom ([H]) | 100.1
Si-H: [SiH2]N1C=CNC=C1 + hydrogen atom ([H]) | 87.1
N-H: [SiH3]N1C=C[N]C=C1 + hydrogen atom ([H]) | 63.1
N-Si: [SiH3] + C1=CNC=C[N]1 | 60.3